## Conformers (computed, gas phase, atoms numbered as in the SMILES, hydrogens last, machine-learned potential, ±0.1 kcal/mol)

### O=C(Nc1cnccc1CC(=O)C1CCC1)c1nnn[nH]1

{"conformer": "1", "shape": "O1-C2-N3-C4 2°; C2-N3-C4-C5 -40°; C8-C9-C10-C11 -105°; C9-C10-C11-O12 -53°; C10-C11-C13-C14 -69°; hydrogen bond N3-H···O12 1.98 Å", "delta_e_kcal_per_mol": 0.00}
{"conformer": "2", "shape": "O1-C2-N3-C4 -2°; C2-N3-C4-C5 43°; C8-C9-C10-C11 116°; C9-C10-C11-O12 9°; C10-C11-C13-C14 -80°; hydrogen bond N3-H···O12 2.08 Å", "delta_e_kcal_per_mol": 0.10}
{"conformer": "3", "shape": "O1-C2-N3-C4 1°; C2-N3-C4-C5 -32°; C8-C9-C10-C11 -103°; C9-C10-C11-O12 -77°; C10-C11-C13-C14 179°; hydrogen bond N3-H···O12 1.96 Å", "delta_e_kcal_per_mol": 0.11}
{"conformer": "4", "shape": "O1-C2-N3-C4 0°; C2-N3-C4-C5 -36°; C8-C9-C10-C11 -107°; C9-C10-C11-O12 -56°; C10-C11-C13-C14 -177°; hydrogen bond N3-H···O12 1.94 Å", "delta_e_kcal_per_mol": 0.18}
{"conformer": "5", "shape": "O1-C2-N3-C4 2°; C2-N3-C4-C5 -38°; C8-C9-C10-C11 -105°; C9-C10-C11-O12 -59°; C10-C11-C13-C14 173°; hydrogen bond N3-H···O12 1.96 Å", "delta_e_kcal_per_mol": 0.20}

### O=C(Nc1cnccn1)[C@H](O)C(=O)[C@H]1CCC[C@H]2CCCC[C@H]2S1

{"conformer": "1", "shape": "O1-C2-N3-C4 2°; C2-N3-C4-C5 -1°; O1-C2-C10-O11 -7°; C2-C10-O11-H30 3°; C2-C10-C12-O13 -73°; C17 on C18 axial; S24 on C23 equatorial; hydrogen bond N3-H···O13 2.15 Å; hydrogen bond O11-H···O1 1.93 Å", "delta_e_kcal_per_mol": 0.00}
{"conformer": "2", "shape": "O1-C2-N3-C4 3°; C2-N3-C4-C5 -4°; O1-C2-C10-O11 -7°; C2-C10-O11-H30 3°; C2-C10-C12-O13 -73°; C17 on C18 axial; S24 on C23 equatorial; hydrogen bond N3-H···O13 2.13 Å; hydrogen bond O11-H···O1 1.94 Å", "delta_e_kcal_per_mol": 2.67}
{"conformer": "3", "shape": "O1-C2-N3-C4 2°; C2-N3-C4-C5 -6°; O1-C2-C10-O11 -5°; C2-C10-O11-H30 5°; C2-C10-C12-O13 -64°; C17 on C18 axial; S24 on C23 equatorial; hydrogen bond N3-H···O13 2.06 Å; hydrogen bond O11-H···O1 1.93 Å", "delta_e_kcal_per_mol": 3.03}
{"conformer": "4", "shape": "O1-C2-N3-C4 2°; C2-N3-C4-C5 -5°; O1-C2-C10-O11 -7°; C2-C10-O11-H30 3°; C2-C10-C12-O13 -74°; hydrogen bond N3-H···O13 2.15 Å; hydrogen bond O11-H···O1 1.94 Å", "delta_e_kcal_per_mol": 3.32}
{"conformer": "5", "shape": "O1-C2-N3-C4 1°; C2-N3-C4-C5 0°; O1-C2-C10-O11 -7°; C2-C10-O11-H30 3°; C2-C10-C12-O13 -74°; hydrogen bond N3-H···O13 2.15 Å; hydrogen bond O11-H···O1 1.94 Å", "delta_e_kcal_per_mol": 4.34}

### O=C(Nc1cnccn1)[C@H](O)C(=O)[C@H]1CCC[C@@H]2CCCC[C@@H]2S1

{"conformer": "1", "shape": "O1-C2-N3-C4 1°; C2-N3-C4-C5 -3°; O1-C2-C10-O11 -173°; C2-C10-O11-H30 -119°; C2-C10-C12-O13 115°; C17 on C18 equatorial; S24 on C23 axial; hydrogen bond N3-H···O11 2.07 Å; hydrogen bond O11-H···O13 1.93 Å", "delta_e_kcal_per_mol": 0.00}
{"conformer": "2", "shape": "O1-C2-N3-C4 9°; C2-N3-C4-C5 -10°; O1-C2-C10-O11 -9°; C2-C10-O11-H30 6°; C2-C10-C12-O13 -72°; hydrogen bond N3-H···O13 2.09 Å; hydrogen bond O11-H···O1 1.94 Å", "delta_e_kcal_per_mol": 2.10}
{"conformer": "3", "shape": "O1-C2-N3-C4 1°; C2-N3-C4-C5 -3°; O1-C2-C10-O11 -3°; C2-C10-O11-H30 5°; C2-C10-C12-O13 -64°; C17 on C18 equatorial; S24 on C23 axial; hydrogen bond N3-H···O13 2.04 Å; hydrogen bond O11-H···O1 1.90 Å", "delta_e_kcal_per_mol": 3.14}
{"conformer": "4", "shape": "O1-C2-N3-C4 0°; C2-N3-C4-C5 -4°; O1-C2-C10-O11 -5°; C2-C10-O11-H30 6°; C2-C10-C12-O13 -59°; C17 on C18 equatorial; S24 on C23 axial; hydrogen bond N3-H···O13 2.01 Å; hydrogen bond O11-H···O1 1.90 Å", "delta_e_kcal_per_mol": 3.15}
{"conformer": "5", "shape": "O1-C2-N3-C4 1°; C2-N3-C4-C5 -2°; O1-C2-C10-O11 -5°; C2-C10-O11-H30 5°; C2-C10-C12-O13 -68°; hydrogen bond N3-H···O13 2.09 Å; hydrogen bond O11-H···O1 1.94 Å", "delta_e_kcal_per_mol": 7.34}

### O=C(Nc1cnccn1)[C@H]1C[C@H]1B(O)O

{"conformer": "1", "shape": "O1-C2-N3-C4 1°; C2-N3-C4-C5 -2°; O1-C2-C10-C11 -42°; C11-C12-B13-O14 -39°; C12-B13-O14-H24 8°", "delta_e_kcal_per_mol": 0.00}
{"conformer": "2", "shape": "O1-C2-N3-C4 5°; C2-N3-C4-C5 -5°; O1-C2-C10-C11 -141°; C11-C12-B13-O14 23°; C12-B13-O14-H24 174°", "delta_e_kcal_per_mol": 1.71}
{"conformer": "3", "shape": "O1-C2-N3-C4 -3°; C2-N3-C4-C5 4°; O1-C2-C10-C11 28°; C11-C12-B13-O14 27°; C12-B13-O14-H24 178°", "delta_e_kcal_per_mol": 2.22}
{"conformer": "4", "shape": "O1-C2-N3-C4 175°; C2-N3-C4-C5 179°; O1-C2-C10-C11 -49°; C11-C12-B13-O14 -35°; C12-B13-O14-H24 178°", "delta_e_kcal_per_mol": 4.37}
{"conformer": "5", "shape": "O1-C2-N3-C4 178°; C2-N3-C4-C5 -176°; O1-C2-C10-C11 -42°; C11-C12-B13-O14 151°; C12-B13-O14-H24 -8°", "delta_e_kcal_per_mol": 4.37}

### O=C(Nc1cnccn1)C1CCCCCCC1

{"conformer": "1", "shape": "O1-C2-N3-C4 4°; C2-N3-C4-C5 -6°; O1-C2-C10-C11 28°", "delta_e_kcal_per_mol": 0.00}
{"conformer": "2", "shape": "O1-C2-N3-C4 4°; C2-N3-C4-C5 -6°; O1-C2-C10-C11 -91°", "delta_e_kcal_per_mol": 0.36}
{"conformer": "3", "shape": "O1-C2-N3-C4 -2°; C2-N3-C4-C5 3°; O1-C2-C10-C11 -135°", "delta_e_kcal_per_mol": 0.74}
{"conformer": "4", "shape": "O1-C2-N3-C4 5°; C2-N3-C4-C5 -7°; O1-C2-C10-C11 27°", "delta_e_kcal_per_mol": 1.41}
{"conformer": "5", "shape": "O1-C2-N3-C4 -2°; C2-N3-C4-C5 2°; O1-C2-C10-C11 108°", "delta_e_kcal_per_mol": 1.90}

### O=C(Nc1cnccn1)[C@H]1CCCCS1

{"conformer": "1", "shape": "O1-C2-N3-C4 0°; C2-N3-C4-C5 3°; O1-C2-C10-C11 32°; C2 on C10 axial", "delta_e_kcal_per_mol": 0.00}
{"conformer": "2", "shape": "O1-C2-N3-C4 -1°; C2-N3-C4-C5 1°; O1-C2-C10-C11 10°; C2 on C10 equatorial", "delta_e_kcal_per_mol": 1.82}
{"conformer": "3", "shape": "O1-C2-N3-C4 0°; C2-N3-C4-C5 1°; O1-C2-C10-C11 93°; C2 on C10 equatorial", "delta_e_kcal_per_mol": 1.95}